# Calculated enthalpies of isomers (gas phase, 298.15 K, machine-learned potential, ±1 kJ/mol)

## C13H18

isomer: enthalpy above the lowest of these (kJ/mol)
C=CC[C@H]1C=C[C@@H](C2CCC2)C=C1: 0
C=CC[C@H]1C=C[C@H](C2CCC2)C=C1: 0

## C7H11Br

C[C@@H]1CCC=C[C@@H]1Br: 0
CC/C(=C\Br)C1CC1: 121
C#CCCCCCBr: 148

## C10H14N2

NC/C=N/CCc1ccccc1: 0
NC/C=N\CCc1ccccc1: 13